## Enthalpies of homolysis (computed, isolated molecules, 298.15 K, some bonds left out, ±1.9 kJ/mol)

### FN1CCC(S)CC1

{"bond": "F-N", "radicals_formed": "fluorine atom, [F] + SC1CC[N]CC1", "enthalpy_of_homolysis_kj_per_mol": 301.9}
{"bond": "C-S", "radicals_formed": "FN1CC[CH]CC1 + sulfanyl radical, [SH]", "enthalpy_of_homolysis_kj_per_mol": 312.0}
{"bond": "S-H", "radicals_formed": "FN1CCC([S])CC1 + hydrogen atom, [H]", "enthalpy_of_homolysis_kj_per_mol": 367.8}
{"bond": "C-H", "radicals_formed": "FN1CC[C](S)CC1 + hydrogen atom, [H]", "enthalpy_of_homolysis_kj_per_mol": 391.2}
{"bond": "C-H", "radicals_formed": "FN1[CH]CC(S)CC1 + hydrogen atom, [H]", "enthalpy_of_homolysis_kj_per_mol": 402.6}
{"bond": "C-H", "radicals_formed": "FN1C[CH]C(S)CC1 + hydrogen atom, [H]", "enthalpy_of_homolysis_kj_per_mol": 422.2}

### C=CCC=CC=CN

{"bond": "C-H", "radicals_formed": "C=C[CH]C=CC=CN + hydrogen atom, [H]", "enthalpy_of_homolysis_kj_per_mol": 295.7}
{"bond": "C-C", "radicals_formed": "vinyl radical, [CH]=C + [CH2]C=CC=CN", "enthalpy_of_homolysis_kj_per_mol": 330.0}
{"bond": "N-H", "radicals_formed": "C=CCC=CC=C[NH] + hydrogen atom, [H]", "enthalpy_of_homolysis_kj_per_mol": 338.8}
{"bond": "C-C", "radicals_formed": "allyl radical, [CH2]C=C + [CH]=CC=CN", "enthalpy_of_homolysis_kj_per_mol": 363.0}
{"bond": "C-H", "radicals_formed": "C=CCC=[C]C=CN + hydrogen atom, [H]", "enthalpy_of_homolysis_kj_per_mol": 415.1}
{"bond": "C-N", "radicals_formed": "[CH]=CC=CCC=C + amino radical, [NH2]", "enthalpy_of_homolysis_kj_per_mol": 430.9}
{"bond": "C-H", "radicals_formed": "C=CCC=C[C]=CN + hydrogen atom, [H]", "enthalpy_of_homolysis_kj_per_mol": 440.2}
{"bond": "C-H", "radicals_formed": "C=CCC=CC=[C]N + hydrogen atom, [H]", "enthalpy_of_homolysis_kj_per_mol": 448.9}
{"bond": "C-H", "radicals_formed": "C=[C]CC=CC=CN + hydrogen atom, [H]", "enthalpy_of_homolysis_kj_per_mol": 451.0}
{"bond": "C-H", "radicals_formed": "C=CC[C]=CC=CN + hydrogen atom, [H]", "enthalpy_of_homolysis_kj_per_mol": 458.5}
{"bond": "C-H", "radicals_formed": "[CH]=CCC=CC=CN + hydrogen atom, [H]", "enthalpy_of_homolysis_kj_per_mol": 466.2}
{"bond": "C-C", "radicals_formed": "[CH]=CCC=C + [CH]=CN", "enthalpy_of_homolysis_kj_per_mol": 494.3}

### COCOC(=O)C(C)O

{"bond": "C-C", "radicals_formed": "COCOC(=O)[CH]O + methyl radical, [CH3]", "enthalpy_of_homolysis_kj_per_mol": 319.2}
{"bond": "C-H", "radicals_formed": "COCOC(=O)[C](C)O + hydrogen atom, [H]", "enthalpy_of_homolysis_kj_per_mol": 342.7}
{"bond": "C-O", "radicals_formed": "methyl radical, [CH3] + CC(O)C(=O)OC[O]", "enthalpy_of_homolysis_kj_per_mol": 347.9}
{"bond": "C-C", "radicals_formed": "COCO[C]=O + C[CH]O", "enthalpy_of_homolysis_kj_per_mol": 372.8}
{"bond": "C-O", "radicals_formed": "C[CH]C(=O)OCOC + hydroxyl radical, [OH]", "enthalpy_of_homolysis_kj_per_mol": 374.4}
{"bond": "C-O", "radicals_formed": "methoxy radical, C[O] + [CH2]OC(=O)C(C)O", "enthalpy_of_homolysis_kj_per_mol": 374.4}
{"bond": "C-O", "radicals_formed": "[CH2]OC + CC(O)C([O])=O", "enthalpy_of_homolysis_kj_per_mol": 385.3}
{"bond": "C-H", "radicals_formed": "[CH2]OCOC(=O)C(C)O + hydrogen atom, [H]", "enthalpy_of_homolysis_kj_per_mol": 408.7}
{"bond": "C-O", "radicals_formed": "COC[O] + CC(O)[C]=O", "enthalpy_of_homolysis_kj_per_mol": 409.9}
{"bond": "C-H", "radicals_formed": "CO[CH]OC(=O)C(C)O + hydrogen atom, [H]", "enthalpy_of_homolysis_kj_per_mol": 412.5}
{"bond": "C-H", "radicals_formed": "[CH2]C(O)C(=O)OCOC + hydrogen atom, [H]", "enthalpy_of_homolysis_kj_per_mol": 429.7}
{"bond": "O-H", "radicals_formed": "COCOC(=O)C(C)[O] + hydrogen atom, [H]", "enthalpy_of_homolysis_kj_per_mol": 461.7}

### CSC1CCC(CN)C1

{"bond": "C-S", "radicals_formed": "C[S] + NCC1C[CH]CC1", "enthalpy_of_homolysis_kj_per_mol": 292.5}
{"bond": "C-S", "radicals_formed": "methyl radical, [CH3] + NCC1CCC([S])C1", "enthalpy_of_homolysis_kj_per_mol": 308.4}
{"bond": "C-C", "radicals_formed": "CSC1C[CH]CC1 + [CH2]N", "enthalpy_of_homolysis_kj_per_mol": 330.4}
{"bond": "C-N", "radicals_formed": "[CH2]C1CCC(SC)C1 + amino radical, [NH2]", "enthalpy_of_homolysis_kj_per_mol": 356.1}
{"bond": "C-H", "radicals_formed": "CS[C]1CCC(CN)C1 + hydrogen atom, [H]", "enthalpy_of_homolysis_kj_per_mol": 377.0}
{"bond": "C-H", "radicals_formed": "CSC1CCC([CH]N)C1 + hydrogen atom, [H]", "enthalpy_of_homolysis_kj_per_mol": 385.0}
{"bond": "C-H", "radicals_formed": "[CH2]SC1CCC(CN)C1 + hydrogen atom, [H]", "enthalpy_of_homolysis_kj_per_mol": 389.6}
{"bond": "C-H", "radicals_formed": "CSC1CC[C](CN)C1 + hydrogen atom, [H]", "enthalpy_of_homolysis_kj_per_mol": 398.7}
{"bond": "C-H", "radicals_formed": "CSC1[CH]CC(CN)C1 + hydrogen atom, [H]", "enthalpy_of_homolysis_kj_per_mol": 402.2}
{"bond": "C-H", "radicals_formed": "CSC1[CH]C(CN)CC1 + hydrogen atom, [H]", "enthalpy_of_homolysis_kj_per_mol": 403.7}
{"bond": "C-H", "radicals_formed": "CSC1C[CH]C(CN)C1 + hydrogen atom, [H]", "enthalpy_of_homolysis_kj_per_mol": 404.7}
{"bond": "N-H", "radicals_formed": "CSC1CCC(C[NH])C1 + hydrogen atom, [H]", "enthalpy_of_homolysis_kj_per_mol": 417.0}

### CNc1nnno1

{"bond": "C-N", "radicals_formed": "methyl radical, [CH3] + [NH]c1nnno1", "enthalpy_of_homolysis_kj_per_mol": 354.4}
{"bond": "C-H", "radicals_formed": "[CH2]Nc1nnno1 + hydrogen atom, [H]", "enthalpy_of_homolysis_kj_per_mol": 398.0}
{"bond": "N-H", "radicals_formed": "C[N]c1nnno1 + hydrogen atom, [H]", "enthalpy_of_homolysis_kj_per_mol": 413.8}

### C=C(C)CC(=O)Br

{"bond": "C-Br", "radicals_formed": "C=C(C)C[C]=O + bromine atom, [Br]", "enthalpy_of_homolysis_kj_per_mol": 289.9}
{"bond": "C-H", "radicals_formed": "C=C(C)[CH]C(=O)Br + hydrogen atom, [H]", "enthalpy_of_homolysis_kj_per_mol": 345.9}
{"bond": "C-H", "radicals_formed": "[CH2]C(=C)CC(=O)Br + hydrogen atom, [H]", "enthalpy_of_homolysis_kj_per_mol": 373.7}
{"bond": "C-C", "radicals_formed": "C=[C]C + [CH2]C(=O)Br", "enthalpy_of_homolysis_kj_per_mol": 393.7}
{"bond": "C-C", "radicals_formed": "C=[C]CC(=O)Br + methyl radical, [CH3]", "enthalpy_of_homolysis_kj_per_mol": 424.9}
{"bond": "C-H", "radicals_formed": "[CH]=C(C)CC(=O)Br + hydrogen atom, [H]", "enthalpy_of_homolysis_kj_per_mol": 470.2}

### N#CC(O)CO

{"bond": "C-C", "radicals_formed": "N#C[CH]O + [CH2]O", "enthalpy_of_homolysis_kj_per_mol": 321.3}
{"bond": "C-O", "radicals_formed": "N#C[CH]CO + hydroxyl radical, [OH]", "enthalpy_of_homolysis_kj_per_mol": 366.4}
{"bond": "C-H", "radicals_formed": "N#C[C](O)CO + hydrogen atom, [H]", "enthalpy_of_homolysis_kj_per_mol": 367.8}
{"bond": "C-H", "radicals_formed": "N#CC(O)[CH]O + hydrogen atom, [H]", "enthalpy_of_homolysis_kj_per_mol": 404.3}
{"bond": "C-O", "radicals_formed": "[CH2]C(O)C#N + hydroxyl radical, [OH]", "enthalpy_of_homolysis_kj_per_mol": 407.3}
{"bond": "O-H", "radicals_formed": "N#CC(O)C[O] + hydrogen atom, [H]", "enthalpy_of_homolysis_kj_per_mol": 450.6}
{"bond": "O-H", "radicals_formed": "N#CC([O])CO + hydrogen atom, [H]", "enthalpy_of_homolysis_kj_per_mol": 455.0}
{"bond": "C-C", "radicals_formed": "[C]#N + O[CH]CO", "enthalpy_of_homolysis_kj_per_mol": 472.2}

### methyl methanesulfonate, COS(C)(=O)=O

{"bond": "C-S", "radicals_formed": "CO[S](=O)=O + methyl radical, [CH3]", "enthalpy_of_homolysis_kj_per_mol": 328.3}
{"bond": "O-S", "radicals_formed": "methoxy radical, C[O] + C[S](=O)=O", "enthalpy_of_homolysis_kj_per_mol": 339.8}
{"bond": "C-O", "radicals_formed": "methyl radical, [CH3] + CS([O])(=O)=O", "enthalpy_of_homolysis_kj_per_mol": 359.6}
{"bond": "C-H", "radicals_formed": "[CH2]OS(C)(=O)=O + hydrogen atom, [H]", "enthalpy_of_homolysis_kj_per_mol": 418.9}
{"bond": "C-H", "radicals_formed": "[CH2]S(=O)(=O)OC + hydrogen atom, [H]", "enthalpy_of_homolysis_kj_per_mol": 440.5}